# Proton affinities (computed, isolated molecules, 298.15 K, machine-learned potential, ±0.5 kcal/mol)

## COCNCCO

ion formed: atom | proton affinity (kcal/mol)
COC[NH2+]CCO: N | 224.0
C[OH+]CNCCO: O | 216.7

## C=CC=CCN(C)C

C=CC=CC[NH+](C)C: N | 230.2

## O=C1OCC1[N+](=O)[O-]

O=[N+]([O-])C1COC1=[OH+]: O | 176.0

## COCNCS(C)(=O)=O

COC[NH2+]CS(C)(=O)=O: N | 212.3
C[OH+]CNCS(C)(=O)=O: O | 211.0

## COC(C)CCN

COC(C)CC[NH3+]: N | 232.7